Enthalpies of homolysis of C=Cn1nnnc1C, computed (isolated molecules, 298.15 K, machine-learned potential, ±1.9 kJ/mol):

bond: radicals formed | enthalpy of homolysis (kJ/mol)
C-H: [CH2]c1nnnn1C=C + [H] | 393
C-N: [CH]=C + CC1=NN=N[N]1 | 447
C-H: C=[C]n1nnnc1C + [H] | 467
C-H: [CH]=Cn1nnnc1C + [H] | 472
C-C: C=Cn1[c]nnn1 + [CH3] | 482